# Bond dissociation enthalpies of COC(=O)C=CC=CB(O)O, calculated (isolated molecules, 298.15 K, ±0.02 eV)

bond	radicals formed	bond dissociation enthalpy (eV)
B-O	COC(=O)C=CC=C[B]O + hydroxyl radical, [OH]	6.418
C-B	[CH]=CC=CC(=O)OC + O[B]O	5.082
C-C	[CH]=CC(=O)OC + [CH]=CB(O)O	5.054
O-H	COC(=O)C=CC=CB([O])O + hydrogen atom, [H]	5.025
C-H	COC(=O)[C]=CC=CB(O)O + hydrogen atom, [H]	4.915
C-C	CO[C]=O + [CH]=CC=CB(O)O	4.645
C-H	COC(=O)C=CC=[C]B(O)O + hydrogen atom, [H]	4.588
C-H	COC(=O)C=[C]C=CB(O)O + hydrogen atom, [H]	4.343
C-H	[CH2]OC(=O)C=CC=CB(O)O + hydrogen atom, [H]	4.287
C-H	COC(=O)C=C[C]=CB(O)O + hydrogen atom, [H]	4.169
C-O	methoxy radical, C[O] + O=[C]C=CC=CB(O)O	4.049
C-O	methyl radical, [CH3] + [O]C(=O)C=CC=CB(O)O	3.817